Calculated reaction enthalpies from bond strengths (isolated molecules, 298.15 K, bond dissociation enthalpies in kcal/mol, ±0.5 kcal/mol)

FC(F)c1cnoc1 + F (hydrogen fluoride) → FC(F)(F)c1cnoc1 + [H][H] (hydrogen)
Broken: C-H in FC(F)c1cnoc1 96.3, F-H in F (hydrogen fluoride) 136.3
Formed: C-F in FC(F)(F)c1cnoc1 120.5, H-H in [H][H] (hydrogen) 104.1
ΔH = 232.6 - 224.6 = 8.0 kcal/mol

FC(F)c1ncc[nH]1 + Br (hydrogen bromide) → FC(F)Br + c1c[nH]cn1 (imidazole)
Broken: C-C in FC(F)c1ncc[nH]1 110.8, Br-H in Br (hydrogen bromide) 87.2
Formed: C-Br in FC(F)Br 70.0, C-H in c1c[nH]cn1 (imidazole) 116.8
ΔH = 198.0 - 186.8 = 11.2 kcal/mol